Calculated heats of reaction (isolated molecules, 298.15 K, ±0.8 kcal/mol)

| reaction | reaction enthalpy (kcal/mol) | Gibbs energy of reaction (kcal/mol) |
| --- | --- | --- |
| CC(=O)NCC(=O)N=Cc1ccc(F)cc1 + chlorine (ClCl) -> CC(=O)NCC(=O)N=Cc1ccc(F)cc1Cl + hydrogen chloride (Cl) | -26.9 | -26.2 |
| CC(=O)NCC(=O)N=Cc1ccc(F)cc1 + methane (C) -> C=NC(=O)CNC(C)=O + Cc1ccc(F)cc1 | 12.3 | 9.2 |
| CC(=O)NCC(=O)N=Cc1ccc(F)cc1 + hydrogen ([H][H]) -> CC(=O)NCC(=O)NCc1ccc(F)cc1 | -30.2 | -20.6 |
| CC(=O)NCC(=O)N=Cc1ccc(F)cc1 + chlorine (ClCl) -> CC(=O)NC(Cl)C(=O)N=Cc1ccc(F)cc1 + hydrogen chloride (Cl) | -28.3 | -27.4 |
| CC(=O)NCC(=O)N=Cc1ccc(F)cc1 + nitric acid (O[N+](=O)[O-]) -> CC(=O)NCC(=O)N=Cc1ccc(F)c([N+](=O)[O-])c1 + water (O) | -21.6 | -20.0 |
| CC(=O)NCC(=O)N=Cc1ccc(F)cc1 + chlorine (ClCl) -> CC(=O)NCC(=O)N=Cc1ccc(F)c(Cl)c1 + hydrogen chloride (Cl) | -25.9 | -25.2 |
| CC(=O)NCC(=O)N=Cc1ccc(F)cc1 + nitric acid (O[N+](=O)[O-]) -> CC(=O)NCC(=O)N=Cc1ccc(F)cc1[N+](=O)[O-] + water (O) | -23.5 | -21.1 |
| CC(=O)NCC(=O)N=Cc1ccc(F)cc1 + water (O) -> acetic acid (CC(=O)O) + NCC(=O)N=Cc1ccc(F)cc1 | 6.0 | 4.1 |
| CC(=O)OCC(=O)N=COC(F)(F)F + chlorine (ClCl) -> O=C(COC(=O)CCl)N=COC(F)(F)F + hydrogen chloride (Cl) | -22.5 | -21.5 |
| CC(=O)OCC(=O)N=COC(F)(F)F + chlorine (ClCl) -> CC(=O)OC(Cl)C(=O)N=COC(F)(F)F + hydrogen chloride (Cl) | -25.3 | -24.3 |
| CC(=O)OCC(=O)N=COC(F)(F)F + water (O) -> acetic acid (CC(=O)O) + O=C(CO)N=COC(F)(F)F | 2.1 | 0.0 |
| CC(=O)OCC(=O)N=COC(F)(F)F + hydrogen ([H][H]) -> CC(=O)OCC(=O)NCOC(F)(F)F | -31.0 | -22.4 |
| CC(=O)OCC(=O)N=COC(F)(F)F + methane (C) -> CC(=O)N=COC(F)(F)F + methyl acetate (COC(C)=O) | 3.5 | 0.1 |
| CC(=O)OCC(=O)N=Cc1ccc(N)cc1 + chlorine (ClCl) -> CC(=O)OCC(=O)N=Cc1ccc(N)c(Cl)c1 + hydrogen chloride (Cl) | -29.5 | -28.8 |
| CC(=O)OCC(=O)N=Cc1ccc(N)cc1 + hydrogen ([H][H]) -> CC(=O)OCC(=O)NCc1ccc(N)cc1 | -27.7 | -19.4 |
| CC(=O)OCC(=O)N=Cc1ccc(N)cc1 + nitric acid (O[N+](=O)[O-]) -> CC(=O)OCC(=O)N=Cc1ccc(N)c([N+](=O)[O-])c1 + water (O) | -31.4 | -29.9 |
| CC(=O)OCC(=O)N=Cc1ccc(N)cc1 + chlorine (ClCl) -> CC(=O)OC(Cl)C(=O)N=Cc1ccc(N)cc1 + hydrogen chloride (Cl) | -25.4 | -24.7 |
| CC(=O)OCC(=O)N=Cc1ccc(N)cc1 + chlorine (ClCl) -> CC(=O)OCC(=O)N=Cc1ccc(N)cc1Cl + hydrogen chloride (Cl) | -27.8 | -27.1 |
| CC(=O)OCC(=O)N=Cc1ccc(N)cc1 + methane (C) -> ethane (CC) + Nc1ccc(C=NC(=O)COC=O)cc1 | 10.4 | 9.9 |
| CC(=O)OCC(=O)N=Cc1ccc(N)cc1 + methane (C) -> CC(=O)N=Cc1ccc(N)cc1 + methyl acetate (COC(C)=O) | 3.4 | -0.2 |
| CC(=O)OCC(=O)N=Cc1ccc(N)cc1 + nitric acid (O[N+](=O)[O-]) -> CC(=O)OCC(=O)N=Cc1ccc(N)cc1[N+](=O)[O-] + water (O) | -24.4 | -22.9 |
| CC(C)(C)C=NC(=O)CCC#N + methane (C) -> acetonitrile (CC#N) + CCC(=O)N=CC(C)(C)C | 1.5 | 0.2 |
| CC(C)(C)C=NC(=O)CCC#N + water (O) -> CC(C)(C)C=NC(=O)CCC(N)=O | -19.7 | -7.7 |
| CC(C)(C)C=NC(=O)CCC#N + chlorine (ClCl) -> CC(C)(C=NC(=O)CCC#N)CCl + hydrogen chloride (Cl) | -28.3 | -26.5 |
| CC(C)(C)C=NC(=O)CCC#N + hydrogen ([H][H]) -> CC(C)(C)CNC(=O)CCC#N | -33.2 | -23.5 |
| CC(C)(C)C=NC(=O)CCC#N + chlorine (ClCl) -> CC(C)(C)C=NC(=O)CC(Cl)C#N + hydrogen chloride (Cl) | -23.3 | -22.0 |
| CC(C)(C)CC(=O)N=C[N+](=O)[O-] + methane (C) -> CCC(C)(C)C + O=CN=C[N+](=O)[O-] | 12.0 | 9.1 |
| CC(C)(C)CC(=O)N=C[N+](=O)[O-] + 3 hydrogen ([H][H]) -> CC(C)(C)CC(=O)N=CN + 2 water (O) | -126.8 | -123.5 |
| CC(C)(C)CC(=O)N=C[N+](=O)[O-] + methane (C) -> isobutane (CC(C)C) + CCC(=O)N=C[N+](=O)[O-] | 6.8 | 3.5 |
| CC(C)(C)CC(=O)N=C[N+](=O)[O-] + chlorine (ClCl) -> CC(C)(C)C(Cl)C(=O)N=C[N+](=O)[O-] + hydrogen chloride (Cl) | -26.6 | -25.6 |
| CC(C)(C)CC(=O)N=C[N+](=O)[O-] + hydrogen ([H][H]) -> CC(C)(C)CC(=O)NC[N+](=O)[O-] | -40.6 | -32.1 |
| CC(C)(C)CC(=O)N=C[N+](=O)[O-] + chlorine (ClCl) -> CC(C)(CCl)CC(=O)N=C[N+](=O)[O-] + hydrogen chloride (Cl) | -28.9 | -28.1 |
| CC(C)C=NC(=O)CC(F)(F)F + chlorine (ClCl) -> CC(C)C=NC(=O)C(Cl)C(F)(F)F + hydrogen chloride (Cl) | -21.9 | -21.2 |
| CC(C)C=NC(=O)CC(F)(F)F + methane (C) -> CC(C)C=NC=O + CCC(F)(F)F | 6.7 | 4.1 |
| CC(C)C=NC(=O)CC(F)(F)F + methane (C) -> ethane (CC) + CCC=NC(=O)CC(F)(F)F | 4.2 | 3.1 |
| CC(C)C=NC(=O)CC(F)(F)F + chlorine (ClCl) -> CC(C=NC(=O)CC(F)(F)F)CCl + hydrogen chloride (Cl) | -27.3 | -26.6 |
| CC(C)C=NC(=O)CC(F)(F)F + hydrogen ([H][H]) -> CC(C)CNC(=O)CC(F)(F)F | -33.9 | -24.9 |
| CC(C)C=NC(=O)CC(F)F + methane (C) -> CC(C)C=NC=O + CCC(F)F | 9.5 | 7.0 |
| CC(C)C=NC(=O)CC(F)F + methane (C) -> CCC(=O)N=CC(C)C + FCF | 7.5 | 5.4 |
| CC(C)C=NC(=O)CC(F)F + chlorine (ClCl) -> CC(C)(Cl)C=NC(=O)CC(F)F + hydrogen chloride (Cl) | -31.0 | -30.0 |
| CC(C)C=NC(=O)CC(F)F + chlorine (ClCl) -> CC(C)C=NC(=O)C(Cl)C(F)F + hydrogen chloride (Cl) | -23.8 | -23.1 |
| CC(C)C=NC(=O)CC(F)F + hydrogen ([H][H]) -> CC(C)CNC(=O)CC(F)F | -33.6 | -24.6 |
| CC(C)C=NC(=O)CN(C)C + hydrogen ([H][H]) -> CC(C)CNC(=O)CN(C)C | -36.5 | -27.3 |
| CC(C)C=NC(=O)CN(C)C + chlorine (ClCl) -> CN(C)CC(=O)N=CC(C)(C)Cl + hydrogen chloride (Cl) | -31.6 | -30.7 |
| CC(C)C=NC(=O)CN(C)C + chlorine (ClCl) -> CC(C)C=NC(=O)CN(C)CCl + hydrogen chloride (Cl) | -34.7 | -34.2 |
| CC(C)C=NC(=O)CN(C)C + methane (C) -> CC(C)C=NC=O + CCN(C)C | 9.9 | 7.3 |